Conformers (calculated, isolated molecules, atoms numbered as in the SMILES, hydrogens last, ±0.1 kcal/mol)

**CCCOc1nnno1**

conformer	shape	ΔE (kcal/mol)
1	C1-C2-C3-O4 -63°; C2-C3-O4-C5 179°; C3-O4-C5-N6 0°	0.00
2	C1-C2-C3-O4 180°; C2-C3-O4-C5 -180°; C3-O4-C5-N6 0°	0.15
3	C1-C2-C3-O4 178°; C2-C3-O4-C5 81°; C3-O4-C5-N6 2°	0.17
4	C1-C2-C3-O4 60°; C2-C3-O4-C5 80°; C3-O4-C5-N6 2°	0.21
5	C1-C2-C3-O4 64°; C2-C3-O4-C5 -105°; C3-O4-C5-N6 -1°	0.78

**CCC[P@@](C)[C@@]1(CC[C@@H]2CNCO2)C[C@@]2(N)SCC[C@@H]12**

conformer	shape	ΔE (kcal/mol)
1	C1-C2-C3-P4 -64°; C2-C3-P4-C5 106°; C3-P4-C6-C7 -72°; P4-C6-C7-C8 63°; C6-C7-C8-C9 168°	0.00
2	C1-C2-C3-P4 73°; C2-C3-P4-C5 92°; C3-P4-C6-C7 -153°; P4-C6-C7-C8 -57°; C6-C7-C8-C9 180°	0.09
3	C1-C2-C3-P4 70°; C2-C3-P4-C5 82°; C3-P4-C6-C7 -61°; P4-C6-C7-C8 -87°; C6-C7-C8-C9 157°	0.38
4	C1-C2-C3-P4 71°; C2-C3-P4-C5 94°; C3-P4-C6-C7 97°; P4-C6-C7-C8 -63°; C6-C7-C8-C9 -177°	0.61
5	C1-C2-C3-P4 -176°; C2-C3-P4-C5 -10°; C3-P4-C6-C7 -155°; P4-C6-C7-C8 -49°; C6-C7-C8-C9 -70°	1.40

**CCC[P@@](C)[C@@]1(CC[C@@H]2CNCO2)C[C@]2(N)SCC[C@H]12**

conformer	shape	ΔE (kcal/mol)
1	C1-C2-C3-P4 74°; C2-C3-P4-C5 94°; C3-P4-C6-C7 -162°; P4-C6-C7-C8 -51°; C6-C7-C8-C9 -165°	0.00
2	C1-C2-C3-P4 67°; C2-C3-P4-C5 71°; C3-P4-C6-C7 72°; P4-C6-C7-C8 56°; C6-C7-C8-C9 175°	1.44
3	C1-C2-C3-P4 177°; C2-C3-P4-C5 -58°; C3-P4-C6-C7 59°; P4-C6-C7-C8 54°; C6-C7-C8-C9 178°	2.25
4	C1-C2-C3-P4 178°; C2-C3-P4-C5 66°; C3-P4-C6-C7 65°; P4-C6-C7-C8 47°; C6-C7-C8-C9 69°	3.11
5	C1-C2-C3-P4 -179°; C2-C3-P4-C5 95°; C3-P4-C6-C7 -64°; P4-C6-C7-C8 63°; C6-C7-C8-C9 168°	3.54

**CCC[P@@](C)N(N)c1[nH]cnc1OC(=O)c1ccccc1**

conformer	shape	ΔE (kcal/mol)
1	C1-C2-C3-P4 -71°; C2-C3-P4-C5 -179°; C3-P4-N6-N7 146°; P4-N6-N7-H32 -125°; P4-N6-C8-N9 104°; hydrogen bond N7-H···O15 2.07 Å	0.00
2	C1-C2-C3-P4 -64°; C2-C3-P4-C5 -169°; C3-P4-N6-N7 -49°; P4-N6-N7-H32 55°; P4-N6-C8-N9 27°	0.64
3	C1-C2-C3-P4 176°; C2-C3-P4-C5 81°; C3-P4-N6-N7 76°; P4-N6-N7-H32 92°; P4-N6-C8-N9 141°; hydrogen bond N7-H···O15 2.09 Å	1.23
4	C1-C2-C3-P4 178°; C2-C3-P4-C5 78°; C3-P4-N6-N7 77°; P4-N6-N7-H32 53°; P4-N6-C8-N9 147°; hydrogen bond N7-H···O15 2.25 Å	2.15
5	C1-C2-C3-P4 105°; C2-C3-P4-C5 -50°; C3-P4-N6-N7 -176°; P4-N6-N7-H32 -53°; P4-N6-C8-N9 -147°; hydrogen bond N7-H···O15 2.29 Å	3.95